# Reaction energies, calculated (gas phase, 298.15 K, machine-learned potential, ±0.03 eV)

reaction	reaction enthalpy (eV)	ΔG (eV)
NCC1CCC(=O)C(O)C1 -> NCC1CCC(=O)C(=O)C1 + [H][H]	1.095	0.686
NCC1CCC(=O)C(O)C1 + CN -> CN=C1CCC(CN)CC1O + O	-0.054	-0.011
FC(F)(F)c1ccc(Br)cn1 + O[N+](=O)[O-] -> O=[N+]([O-])c1nc(C(F)(F)F)ccc1Br + O	-0.930	-0.876
FC(F)(F)c1ccc(Br)cn1 + ClCl -> FC(F)(F)c1ccc(Br)c(Cl)n1 + Cl	-1.210	-1.179